# Conformers, computed (isolated molecules, atoms numbered as in the SMILES, hydrogens last, machine-learned potential, ±0.4 kJ/mol)

## C=CC[C@@H](C=O)C(=C)C

| conformer | shape | relative energy (kJ/mol) |
| --- | --- | --- |
| 1 | C1-C2-C3-C4 124°; C2-C3-C4-C5 178°; C3-C4-C5-O6 5°; C3-C4-C7-C8 130° | 0.00 |
| 2 | C1-C2-C3-C4 -118°; C2-C3-C4-C5 178°; C3-C4-C5-O6 8°; C3-C4-C7-C8 129° | 0.49 |
| 3 | C1-C2-C3-C4 113°; C2-C3-C4-C5 68°; C3-C4-C5-O6 12°; C3-C4-C7-C8 130° | 0.54 |
| 4 | C1-C2-C3-C4 -4°; C2-C3-C4-C5 174°; C3-C4-C5-O6 9°; C3-C4-C7-C8 144° | 2.16 |
| 5 | C1-C2-C3-C4 -117°; C2-C3-C4-C5 66°; C3-C4-C5-O6 -138°; C3-C4-C7-C8 -19° | 2.47 |

## C=CC[C@@H](C=O)CBr

| conformer | shape | relative energy (kJ/mol) |
| --- | --- | --- |
| 1 | C1-C2-C3-C4 -116°; C2-C3-C4-C5 -66°; C3-C4-C5-O6 125°; C3-C4-C7-Br8 65° | 0.00 |
| 2 | C1-C2-C3-C4 114°; C2-C3-C4-C5 172°; C3-C4-C5-O6 -16°; C3-C4-C7-Br8 -65° | 0.40 |
| 3 | C1-C2-C3-C4 111°; C2-C3-C4-C5 -68°; C3-C4-C5-O6 130°; C3-C4-C7-Br8 60° | 2.28 |
| 4 | C1-C2-C3-C4 -118°; C2-C3-C4-C5 68°; C3-C4-C5-O6 122°; C3-C4-C7-Br8 68° | 3.16 |
| 5 | C1-C2-C3-C4 -109°; C2-C3-C4-C5 179°; C3-C4-C5-O6 -12°; C3-C4-C7-Br8 -62° | 3.92 |

## C=CC[C@@H](C=O)CC(=O)OC

| conformer | shape | relative energy (kJ/mol) |
| --- | --- | --- |
| 1 | C1-C2-C3-C4 117°; C2-C3-C4-C5 170°; C3-C4-C5-O6 115°; C3-C4-C7-C8 172°; C4-C7-C8-O9 -17° | 0.00 |
| 2 | C1-C2-C3-C4 115°; C2-C3-C4-C5 175°; C3-C4-C5-O6 127°; C3-C4-C7-C8 83°; C4-C7-C8-O9 29° | 1.65 |